## Binding of pairs of molecules (calculated, isolated molecules, best geometry found, against the relaxed molecules far apart, ±0.4 kJ/mol)

| pair | interaction energy (kJ/mol) |
| --- | --- |
| aniline (Nc1ccccc1) with hydrogen ([H][H]) | -5 |
| [SiH3]C1=CCCC1 with hydrogen bromide (Br) | -17 |
| OC(O)S with methylamine (CN) | -44 |